# Calculated electron affinities of radicals (gas phase, 298.15 K, ±2 kJ/mol)

radical: anion, electron affinity (kJ/mol)
N#Cc1ncc(C[NH])cn1: N#Cc1ncc(C[NH-])cn1, 180.1
N#Cc1ncc([NH])cn1: N#Cc1ncc([NH-])cn1, 287.7
N#Cc1ncc([O])cn1: N#Cc1ncc([O-])cn1, 353.7
N#Cc1ncc([S])cn1: N#Cc1ncc([S-])cn1, 338.7
[NH]C(=O)c1cnc(Br)nc1: [NH-]C(=O)c1cnc(Br)nc1, 358.9
[NH]C(=O)c1cnc(C(N)=O)nc1: [NH-]C(=O)c1cnc(C(N)=O)nc1, 358.6
[NH]C(=O)c1ncc(C(N)=O)cn1: [NH-]C(=O)c1ncc(C(N)=O)cn1, 302.3